Proton affinities of [N-]=[N+]=NC(=O)CC(=O)NCBr, calculated (gas phase, 298.15 K, from a machine-learned potential, ±0.02 eV):

ion formed: atom, proton affinity (eV)
- [N-]=[N+]=NC(=O)CC(=[OH+])NCBr: O, 9.082